# Reaction energies, computed (isolated molecules, 298.15 K, machine-learned potential, ±5 kJ/mol)

| reaction | heat of reaction (kJ/mol) | ΔG (kJ/mol) |
| --- | --- | --- |
| COc1cc(C(=CON=CC2CCCCN2)NC(C)=O)[nH]n1 + O[N+](=O)[O-] -> COc1n[nH]c(C(=CON=CC2CCCCN2)NC(C)=O)c1[N+](=O)[O-] + O | -95 | -92 |
| COc1cc(C(=CON=CC2CCCCN2)NC(C)=O)[nH]n1 + Br -> COc1cc(C(Br)(CON=CC2CCCCN2)NC(C)=O)[nH]n1 | -28 | 16 |
| COc1cc(C(=CON=CC2CCCCN2)NC(C)=O)[nH]n1 + C -> C=NOC=C(NC(C)=O)c1cc(OC)n[nH]1 + CC1CCCCN1 | 34 | 16 |
| COc1cc(C(=CON=CC2CCCCN2)NC(C)=O)[nH]n1 + O -> CC(=O)O + COc1cc(C(N)=CON=CC2CCCCN2)[nH]n1 | 26 | 15 |
| COc1cc(C(=CON=CC2CCCCN2)NC(C)=O)[nH]n1 + [H][H] -> COc1cc(C(CON=CC2CCCCN2)NC(C)=O)[nH]n1 | -86 | -55 |
| COc1cc(C(=CON=CC2CCCCN2)NC(C)=O)[nH]n1 + O -> COc1cc(C(O)(CON=CC2CCCCN2)NC(C)=O)[nH]n1 | -41 | 9 |
| COc1cc(C(=O)C2CCCSC2)cc(C(C)(C)C)c1 + ClCl -> COc1cc(C(=O)C2(Cl)CCCSC2)cc(C(C)(C)C)c1 + Cl | -120 | -114 |
| COc1cc(C(=O)C2CCCSC2)cc(C(C)(C)C)c1 + ClCl -> COc1cc(C(=O)C2CCCSC2)cc(C(C)(C)CCl)c1 + Cl | -113 | -110 |
| COc1cc(C(=O)C2CCCSC2)cc(C(C)(C)C)c1 + C#N -> COc1cc(C(C)(C)C)cc(C(O)(C#N)C2CCCSC2)c1 | -37 | 11 |
| COc1cc(C(=O)C2CCCSC2)cc(C(C)(C)C)c1 + C -> CC1CCCSC1 + COc1cc(C=O)cc(C(C)(C)C)c1 | 32 | 19 |
| COc1cc(C(=O)C2CCCSC2)cc(C(C)(C)C)c1 + C -> CC(C)C + COc1cc(C)cc(C(=O)C2CCCSC2)c1 | 15 | 2 |
| COc1cc(C(=O)C2CCCSC2)cc(C(C)(C)C)c1 + O[N+](=O)[O-] -> COc1cc(C(=O)C2CCCSC2)cc(C(C)(C)C)c1[N+](=O)[O-] + O | -68 | -61 |
| COc1cc(C(=O)C2CCCSC2)cc(C(C)(C)C)c1 + CN -> CN=C(c1cc(OC)cc(C(C)(C)C)c1)C1CCCSC1 + O | 2 | 8 |
| COc1cc(C(=O)N(c2ccccn2)[Si](C)(C)C)n[nH]1 + C -> COc1cc(C)n[nH]1 + C[Si](C)(C)N(C=O)c1ccccn1 | 20 | 6 |
| COc1cc(C(=O)N(c2ccccn2)[Si](C)(C)C)n[nH]1 + ClCl -> COc1cc(C(=O)N(c2ncccc2Cl)[Si](C)(C)C)n[nH]1 + Cl | -122 | -118 |
| COc1cc(C(=O)N(c2ccccn2)[Si](C)(C)C)n[nH]1 + ClCl -> COc1cc(C(=O)N(c2ccccn2)[Si](C)(C)CCl)n[nH]1 + Cl | -110 | -107 |
| COc1cc(C(=O)N(c2ccccn2)[Si](C)(C)C)n[nH]1 + O[N+](=O)[O-] -> COc1[nH]nc(C(=O)N(c2ccccn2)[Si](C)(C)C)c1[N+](=O)[O-] + O | -93 | -87 |
| COc1cc(C(=O)N(c2ccccn2)[Si](C)(C)C)n[nH]1 + ClCl -> C[Si](C)(C)N(C(=O)c1cc(OCCl)[nH]n1)c1ccccn1 + Cl | -116 | -112 |
| COc1cc(C(=O)N(c2ccccn2)[Si](C)(C)C)n[nH]1 + O[N+](=O)[O-] -> COc1cc(C(=O)N(c2cc([N+](=O)[O-])ccn2)[Si](C)(C)C)n[nH]1 + O | -121 | -113 |
| COc1cc(C(=O)N(c2ccccn2)[Si](C)(C)C)n[nH]1 + O -> COc1cc(C(=O)O)n[nH]1 + C[Si](C)(C)Nc1ccccn1 | -21 | -32 |
| COc1cc(C(=O)N(c2ccccn2)[Si](C)(C)C)n[nH]1 + ClCl -> COc1cc(C(=O)N(c2ccc(Cl)cn2)[Si](C)(C)C)n[nH]1 + Cl | -120 | -116 |
| COc1cc(C(=O)O)cc(C(=O)NC2CCCC(N(C)C)CN2)c1 + ClCl -> COc1cc(C(=O)O)cc(C(=O)NC2CCCC(Cl)(N(C)C)CN2)c1 + Cl | -152 | -148 |
| COc1cc(C(=O)O)cc(C(=O)NC2CCCC(N(C)C)CN2)c1 + ClCl -> COc1cc(C(=O)O)c(Cl)c(C(=O)NC2CCCC(N(C)C)CN2)c1 + Cl | -84 | -80 |
| COc1cc(C(=O)O)cc(C(=O)NC2CCCC(N(C)C)CN2)c1 + ClCl -> COc1cc(C(=O)O)cc(C(=O)NC2CCCC(N(C)C)CN2)c1Cl + Cl | -100 | -95 |
| COc1cc(C(=O)O)cc(C(=O)NC2CCCC(N(C)C)CN2)c1 + CN -> CNC(=O)c1cc(OC)cc(C(=O)NC2CCCC(N(C)C)CN2)c1 + O | -26 | -20 |
| COc1cc(C(=O)O)cc(C(=O)NC2CCCC(N(C)C)CN2)c1 -> COc1cccc(C(=O)NC2CCCC(N(C)C)CN2)c1 + O=C=O | -10 | -56 |
| COc1cc(C(=O)O)cc(C(=O)NC2CCCC(N(C)C)CN2)c1 + C -> CN(C)C1CCCC(NC=O)NC1 + COc1cc(C)cc(C(=O)O)c1 | 34 | 18 |
| COc1cc(C(=O)O)cc(C(=O)NC2CCCC(N(C)C)CN2)c1 + O -> CN(C)C1CCCC(N)NC1 + COc1cc(C(=O)O)cc(C(=O)O)c1 | 19 | 10 |
| COc1cc(C(=O)O)cc(C(=O)NC2CCCC(N(C)C)CN2)c1 + ClCl -> CN(C)C1CCCC(NC(=O)c2cc(OCCl)cc(C(=O)O)c2)NC1 + Cl | -119 | -115 |
| COc1cc(C(=O)O[Si](C)(C)CNO)cc(C(F)(Cl)CN)c1 + ClCl -> C[Si](C)(CNO)OC(=O)c1cc(OCCl)cc(C(F)(Cl)CN)c1 + Cl | -117 | -114 |
| COc1cc(C(=O)O[Si](C)(C)CNO)cc(C(F)(Cl)CN)c1 -> COc1cc(C(=O)O[Si](C)(C)CNO)cc(C(F)=CN)c1 + Cl | 41 | -6 |
| COc1cc(C(=O)O[Si](C)(C)CNO)cc(C(F)(Cl)CN)c1 + O -> COc1cc(C(=O)O[Si](C)(C)CNO)cc(C(O)(F)CN)c1 + Cl | -20 | -21 |
| COc1cc(C(=O)O[Si](C)(C)CNO)cc(C(F)(Cl)CN)c1 + C -> COc1cc(C)cc(C(=O)O[Si](C)(C)CNO)c1 + NCC(F)Cl | 19 | 5 |
| COc1cc(C(=O)O[Si](C)(C)CNO)cc(C(F)(Cl)CN)c1 + O[N+](=O)[O-] -> COc1cc(C(=O)O[Si](C)(C)CNO)cc(C(F)(Cl)CN)c1[N+](=O)[O-] + O | -83 | -79 |
| COc1cc(C(=O)O[Si](C)(C)CNO)cc(C(F)(Cl)CN)c1 + C -> CN + COc1cc(C(=O)O[Si](C)(C)CNO)cc(C(C)(F)Cl)c1 | 22 | 14 |
| COc1cc(C(=O)O[Si](C)(C)CNO)cc(C(F)(Cl)CN)c1 + ClCl -> COc1cc(C(=O)O[Si](C)(C)CNO)cc(C(F)(Cl)CN)c1Cl + Cl | -99 | -98 |
| COc1cc(C(=O)O[Si](C)(C)CNO)cc(C(F)(Cl)CN)c1 + O[N+](=O)[O-] -> COc1cc(C(F)(Cl)CN)cc(C(=O)O[Si](C)(C)CNO)c1[N+](=O)[O-] + O | -87 | -83 |
| COc1cc(C(F)(F)F)cc2scnc12 + O[N+](=O)[O-] -> COc1cc(C(F)(F)F)cc2sc([N+](=O)[O-])nc12 + O | -96 | -90 |
| COc1cc(C(F)(F)F)cc2scnc12 + ClCl -> COc1c(Cl)c(C(F)(F)F)cc2scnc12 + Cl | -93 | -92 |
| COc1cc(C(F)(F)F)cc2scnc12 + C -> COc1cc(C)cc2scnc12 + FC(F)F | 26 | 13 |
| COc1cc(C(F)(F)F)cc2scnc12 + ClCl -> COc1cc(C(F)(F)F)cc2sc(Cl)nc12 + Cl | -114 | -112 |
| COc1cc(C(F)(F)F)cc2scnc12 + ClCl -> FC(F)(F)c1cc(OCCl)c2ncsc2c1 + Cl | -124 | -121 |
| COc1cc(C(F)(F)F)cc2scnc12 + O[N+](=O)[O-] -> COc1cc(C(F)(F)F)c([N+](=O)[O-])c2scnc12 + O | -89 | -81 |
| COc1cc(C(F)(F)F)cnc1O + C -> COc1cc(C)cnc1O + FC(F)F | 22 | 13 |
| COc1cc(C(F)(F)F)cnc1O + O[N+](=O)[O-] -> COc1c(O)ncc(C(F)(F)F)c1[N+](=O)[O-] + O | -73 | -69 |
| COc1cc(C(F)(F)F)cnc1O + ClCl -> Oc1ncc(C(F)(F)F)cc1OCCl + Cl | -122 | -120 |
| COc1cc(C(F)(F)F)cnc1O + ClCl -> COc1c(O)ncc(C(F)(F)F)c1Cl + Cl | -91 | -89 |
| COc1cc(C(F)(F)F)cnc1O + O[N+](=O)[O-] -> COc1cc(C(F)(F)F)c([N+](=O)[O-])nc1O + O | -91 | -84 |
| COc1cc(C(F)(F)F)cnc1O + ClCl -> COc1cc(C(F)(F)F)c(Cl)nc1O + Cl | -111 | -109 |
| COc1cc(C(N)=O)cc(O)c1CC(O)NN -> COc1cc(C(N)=O)cc(O)c1CC(=O)NN + [H][H] | 2 | -38 |
| COc1cc(C(N)=O)cc(O)c1CC(O)NN + O[N+](=O)[O-] -> COc1c(CC(O)NN)c(O)cc(C(N)=O)c1[N+](=O)[O-] + O | -81 | -77 |
| COc1cc(C(N)=O)cc(O)c1CC(O)NN + O -> COc1cc(C(=O)O)cc(O)c1CC(O)NN + N | 12 | 12 |
| COc1cc(C(N)=O)cc(O)c1CC(O)NN + O[N+](=O)[O-] -> COc1cc(C(N)=O)c([N+](=O)[O-])c(O)c1CC(O)NN + O | -96 | -89 |
| COc1cc(C(N)=O)cc(O)c1CC(O)NN + ClCl -> COc1cc(C(N)=O)cc(O)c1CC(O)(Cl)NN + Cl | -142 | -139 |
| COc1cc(C(N)=O)cc(O)c1CC(O)NN + ClCl -> COc1c(Cl)c(C(N)=O)cc(O)c1CC(O)NN + Cl | -85 | -86 |
| COc1cc(C(N)=O)cc(O)c1CC(O)NN + ClCl -> COc1cc(C(N)=O)c(Cl)c(O)c1CC(O)NN + Cl | -104 | -100 |
| COc1cc(C(N)=O)cc(O)c1CC(O)NN -> COc1cc(C(N)=O)cc(O)c1C=CNN + O | 58 | 8 |